**Calculated bond dissociation enthalpies of C=CCC(=O)C=CCC(=O)OC (isolated molecules, 298.15 K, ±0.02 eV)**

bond: radicals formed | bond dissociation enthalpy (eV)
C-H: [CH]=CCC(=O)C=CCC(=O)OC + hydrogen atom, [H] | 4.838
C-H: C=CCC(=O)[C]=CCC(=O)OC + hydrogen atom, [H] | 4.771
C-H: C=CCC(=O)C=[C]CC(=O)OC + hydrogen atom, [H] | 4.731
C-H: C=[C]CC(=O)C=CCC(=O)OC + hydrogen atom, [H] | 4.703
C-O: C=CCC(=O)C=CC[C]=O + methoxy radical, C[O] | 4.366
C-H: [CH2]OC(=O)CC=CC(=O)CC=C + hydrogen atom, [H] | 4.326
C-C: [CH]=CC(=O)CC=C + [CH2]C(=O)OC | 4.202
C-C: C=CC[C]=O + [CH]=CCC(=O)OC | 4.185
C-C: vinyl radical, [CH]=C + [CH2]C(=O)C=CCC(=O)OC | 4.092
C-O: C=CCC(=O)C=CCC([O])=O + methyl radical, [CH3] | 3.853
C-H: C=CCC(=O)C=C[CH]C(=O)OC + hydrogen atom, [H] | 3.509
C-H: C=C[CH]C(=O)C=CCC(=O)OC + hydrogen atom, [H] | 3.504
C-C: [CH2]C=CC(=O)CC=C + CO[C]=O | 3.279
C-C: allyl radical, [CH2]C=C + COC(=O)CC=C[C]=O | 2.977